# Bond strengths (computed, gas phase, 298.15 K, ±2 kJ/mol)

## CCc1cccc(C(=O)Nc2c[nH]c(OC)c2)c1C(C)=O

| bond | radicals formed | bond dissociation enthalpy (kJ/mol) |
| --- | --- | --- |
| C-O | CCc1cccc(C(=O)Nc2c[nH]c([O])c2)c1C(C)=O + methyl radical ([CH3]) | 193.0 |
| C-C | methyl radical ([CH3]) + [CH2]c1cccc(C(=O)Nc2c[nH]c(OC)c2)c1C(C)=O | 327.4 |
| N-H | CCc1cccc(C(=O)NC2=C[N]C(OC)=C2)c1C(C)=O + hydrogen atom ([H]) | 334.6 |
| C-N | CCc1cccc([C]=O)c1C(C)=O + COc1cc([NH])c[nH]1 | 339.8 |
| C-C | CCc1cccc(C(=O)Nc2c[nH]c(OC)c2)c1[C]=O + methyl radical ([CH3]) | 356.1 |
| N-H | CCc1cccc(C(=O)[N]c2c[nH]c(OC)c2)c1C(C)=O + hydrogen atom ([H]) | 369.1 |
| C-H | C[CH]c1cccc(C(=O)Nc2c[nH]c(OC)c2)c1C(C)=O + hydrogen atom ([H]) | 374.1 |
| C-C | CCc1[c]c(C(=O)Nc2c[nH]c(OC)c2)ccc1 + acetyl radical (C[C]=O) | 387.0 |
| C-H | [CH2]C(=O)c1c(CC)cccc1C(=O)Nc1c[nH]c(OC)c1 + hydrogen atom ([H]) | 401.3 |
| C-H | [CH2]Oc1cc(NC(=O)c2cccc(CC)c2C(C)=O)c[nH]1 + hydrogen atom ([H]) | 412.0 |
| C-C | CCc1ccc[c]c1C(C)=O + COc1cc(N[C]=O)c[nH]1 | 415.1 |
| C-C | ethyl radical ([CH2]C) + COc1cc(NC(=O)c2ccc[c]c2C(C)=O)c[nH]1 | 423.6 |
| C-H | [CH2]Cc1cccc(C(=O)Nc2c[nH]c(OC)c2)c1C(C)=O + hydrogen atom ([H]) | 427.3 |
| C-O | CCc1cccc(C(=O)Nc2c[c][nH]c2)c1C(C)=O + methoxy radical (C[O]) | 449.9 |
| C-H | CCc1cc[c]c(C(=O)Nc2c[nH]c(OC)c2)c1C(C)=O + hydrogen atom ([H]) | 468.0 |
| C-H | CCc1[c]ccc(C(=O)Nc2c[nH]c(OC)c2)c1C(C)=O + hydrogen atom ([H]) | 470.8 |
| C-H | CCc1c[c]cc(C(=O)Nc2c[nH]c(OC)c2)c1C(C)=O + hydrogen atom ([H]) | 471.6 |
| C-H | CCc1cccc(C(=O)Nc2[c][nH]c(OC)c2)c1C(C)=O + hydrogen atom ([H]) | 475.9 |
| C-N | CCc1cccc(C([NH])=O)c1C(C)=O + COc1c[c]c[nH]1 | 486.7 |
| C-H | CCc1cccc(C(=O)Nc2[c]c(OC)[nH]c2)c1C(C)=O + hydrogen atom ([H]) | 506.3 |

## COCC(N)CC(=O)O

| bond | radicals formed | bond dissociation enthalpy (kJ/mol) |
| --- | --- | --- |
| C-C | COC[CH]N + [CH2]C(=O)O | 339.9 |
| C-C | [CH2]OC + N[CH]CC(=O)O | 340.3 |
| C-O | methyl radical ([CH3]) + NC(C[O])CC(=O)O | 355.4 |
| C-O | methoxy radical (C[O]) + [CH2]C(N)CC(=O)O | 367.2 |
| C-N | COC[CH]CC(=O)O + amino radical ([NH2]) | 374.0 |
| C-H | COC[C](N)CC(=O)O + hydrogen atom ([H]) | 384.6 |
| C-C | [CH2]C(N)COC + O=[C]O | 397.1 |
| C-H | CO[CH]C(N)CC(=O)O + hydrogen atom ([H]) | 401.6 |
| C-H | COCC(N)[CH]C(=O)O + hydrogen atom ([H]) | 404.0 |
| C-H | [CH2]OCC(N)CC(=O)O + hydrogen atom ([H]) | 406.6 |
| N-H | COCC([NH])CC(=O)O + hydrogen atom ([H]) | 428.8 |
| C-O | COCC(N)C[C]=O + hydroxyl radical ([OH]) | 462.3 |
| O-H | COCC(N)CC([O])=O + hydrogen atom ([H]) | 464.8 |

## COC(CF)(CCF)OC

| bond | radicals formed | bond dissociation enthalpy (kJ/mol) |
| --- | --- | --- |
| C-O | methyl radical ([CH3]) + COC([O])(CF)CCF | 351.2 |
| C-O | methoxy radical (C[O]) + CO[C](CF)CCF | 361.5 |
| C-C | CO[C](CF)OC + [CH2]CF | 363.8 |
| C-C | CO[C](CCF)OC + [CH2]F | 365.8 |
| C-C | [CH2]C(CF)(OC)OC + [CH2]F | 386.1 |
| C-H | [CH2]OC(CF)(CCF)OC + hydrogen atom ([H]) | 407.3 |
| C-H | COC(CF)(C[CH]F)OC + hydrogen atom ([H]) | 412.9 |
| C-H | COC([CH]F)(CCF)OC + hydrogen atom ([H]) | 419.9 |
| C-H | COC([CH]CF)(CF)OC + hydrogen atom ([H]) | 420.7 |
| C-F | [CH2]CC(CF)(OC)OC + fluorine atom ([F]) | 464.7 |
| C-F | [CH2]C(CCF)(OC)OC + fluorine atom ([F]) | 469.8 |

## C[Si](C)(C)c1ccc([N+](=O)[O-])o1

| bond | radicals formed | bond dissociation enthalpy (kJ/mol) |
| --- | --- | --- |
| C-N | C[Si](C)(C)c1cc[c]o1 + O=[N+][O-] | 316.7 |
| C-Si | methyl radical ([CH3]) + C[Si](C)c1ccc([N+](=O)[O-])o1 | 385.1 |
| C-H | [CH2][Si](C)(C)c1ccc([N+](=O)[O-])o1 + hydrogen atom ([H]) | 425.0 |
| C-Si | C[Si](C)C + O=[N+]([O-])c1cc[c]o1 | 481.7 |
| C-H | C[Si](C)(C)c1[c]cc([N+](=O)[O-])o1 + hydrogen atom ([H]) | 500.4 |
| C-H | C[Si](C)(C)c1c[c]c([N+](=O)[O-])o1 + hydrogen atom ([H]) | 508.6 |

## FC12CCCC1CCC(Oc1ccncn1)C2

| bond | radicals formed | bond dissociation enthalpy (kJ/mol) |
| --- | --- | --- |
| C-O | FC12C[CH]CCC1CCC2 + [O]c1ccncn1 | 350.8 |
| C-H | FC12CCC[C]1CCC(Oc1ccncn1)C2 + hydrogen atom ([H]) | 398.1 |
| C-H | FC12C[CH]CC1CCC(Oc1ccncn1)C2 + hydrogen atom ([H]) | 404.1 |
| C-H | FC12[CH]CCC1CCC(Oc1ccncn1)C2 + hydrogen atom ([H]) | 408.0 |
| C-H | FC12CC[CH]C1CCC(Oc1ccncn1)C2 + hydrogen atom ([H]) | 408.4 |
| C-H | FC12CCCC1CC[C](Oc1ccncn1)C2 + hydrogen atom ([H]) | 412.5 |
| C-H | FC12CCCC1[CH]CC(Oc1ccncn1)C2 + hydrogen atom ([H]) | 413.0 |
| C-H | FC12[CH]C(Oc3ccncn3)CCC1CCC2 + hydrogen atom ([H]) | 418.1 |
| C-H | FC12CCCC1C[CH]C(Oc1ccncn1)C2 + hydrogen atom ([H]) | 419.0 |
| C-O | [O]C1CCC2CCCC2(F)C1 + [c]1ccncn1 | 445.3 |
| C-H | FC12CCCC1CCC(Oc1c[c]ncn1)C2 + hydrogen atom ([H]) | 451.3 |
| C-H | FC12CCCC1CCC(Oc1ccn[c]n1)C2 + hydrogen atom ([H]) | 453.9 |
| C-F | fluorine atom ([F]) + c1cc(OC2CCC3CCC[C]3C2)ncn1 | 478.4 |
| C-H | FC12CCCC1CCC(Oc1[c]cncn1)C2 + hydrogen atom ([H]) | 483.8 |

## NC(=O)c1cccnc1C(F)(F)F

| bond | radicals formed | bond dissociation enthalpy (kJ/mol) |
| --- | --- | --- |
| C-C | NC(=O)c1[c]nccc1 + F[C](F)F | 407.1 |
| C-C | N[C]=O + FC(F)(F)c1[c]cccn1 | 408.3 |
| C-N | amino radical ([NH2]) + O=[C]c1cccnc1C(F)(F)F | 415.3 |
| C-H | NC(=O)c1cc[c]nc1C(F)(F)F + hydrogen atom ([H]) | 453.8 |
| N-H | [NH]C(=O)c1cccnc1C(F)(F)F + hydrogen atom ([H]) | 473.3 |
| C-H | NC(=O)c1c[c]cnc1C(F)(F)F + hydrogen atom ([H]) | 477.1 |
| C-H | NC(=O)c1[c]ccnc1C(F)(F)F + hydrogen atom ([H]) | 478.9 |
| C-F | NC(=O)c1cccnc1[C](F)F + fluorine atom ([F]) | 500.2 |